## Bond dissociation enthalpy by substituent, calculated (gas phase, 298.15 K, ±2 kJ/mol)

substituent: molecule | product | bond dissociation enthalpy (kJ/mol)
aminomethyl: NCCC(=O)Nc1cccc(F)c1 | NCCC(=O)Nc1[c]ccc(F)c1 + [H] | 477.6
methyl: CCC(=O)Nc1cccc(F)c1 | CCC(=O)Nc1[c]ccc(F)c1 + [H] | 476.7
amino: NCC(=O)Nc1cccc(F)c1 | NCC(=O)Nc1[c]ccc(F)c1 + [H] | 477.8
acetyl: CC(=O)CC(=O)Nc1cccc(F)c1 | CC(=O)CC(=O)Nc1[c]ccc(F)c1 + [H] | 478.7
trifluoromethyl: O=C(CC(F)(F)F)Nc1cccc(F)c1 | O=C(CC(F)(F)F)Nc1[c]ccc(F)c1 + [H] | 478.1
hydroxy: O=C(CO)Nc1cccc(F)c1 | O=C(CO)Nc1[c]ccc(F)c1 + [H] | 477.9
ethyl: CCCC(=O)Nc1cccc(F)c1 | CCCC(=O)Nc1[c]ccc(F)c1 + [H] | 476.8
cyano: N#CCC(=O)Nc1cccc(F)c1 | N#CCC(=O)Nc1[c]ccc(F)c1 + [H] | 479.1
vinyl: C=CCC(=O)Nc1cccc(F)c1 | C=CCC(=O)Nc1[c]ccc(F)c1 + [H] | 477.3
tert-butyl: CC(C)(C)CC(=O)Nc1cccc(F)c1 | CC(C)(C)CC(=O)Nc1[c]ccc(F)c1 + [H] | 476.8
carboxy: O=C(O)CC(=O)Nc1cccc(F)c1 | O=C(O)CC(=O)Nc1[c]ccc(F)c1 + [H] | 478.9
cyclopropyl: O=C(CC1CC1)Nc1cccc(F)c1 | O=C(CC1CC1)Nc1[c]ccc(F)c1 + [H] | 477.1